# Conformers (computed, isolated molecules, atoms numbered as in the SMILES, hydrogens last, from a machine-learned potential, ±0.1 kcal/mol)

## CC(=O)O[C@H](F)NC(=O)c1ccccc1

{"conformer": "1", "shape": "C1-C2-O4-C5 -176°; C2-O4-C5-F6 71°; O4-C5-N7-C8 -128°; C5-N7-C8-O9 3°; N7-C8-C10-C11 163°; hydrogen bond N7-H···O3 2.14 Å", "relative_energy_kcal_per_mol": 0.00}
{"conformer": "2", "shape": "C1-C2-O4-C5 177°; C2-O4-C5-F6 -81°; O4-C5-N7-C8 -152°; C5-N7-C8-O9 6°; N7-C8-C10-C11 159°", "relative_energy_kcal_per_mol": 0.83}
{"conformer": "3", "shape": "C1-C2-O4-C5 177°; C2-O4-C5-F6 -81°; O4-C5-N7-C8 -130°; C5-N7-C8-O9 1°; N7-C8-C10-C11 25°", "relative_energy_kcal_per_mol": 0.93}
{"conformer": "4", "shape": "C1-C2-O4-C5 -178°; C2-O4-C5-F6 -84°; O4-C5-N7-C8 -87°; C5-N7-C8-O9 -4°; N7-C8-C10-C11 -159°", "relative_energy_kcal_per_mol": 0.94}

## NCc1cccc(C2CC2)n1

{"conformer": "1", "shape": "H12-N1-C2-C3 62°; N1-C2-C3-C4 -129°; C6-C7-C8-C9 -146°", "relative_energy_kcal_per_mol": 0.00}
{"conformer": "2", "shape": "H12-N1-C2-C3 53°; N1-C2-C3-C4 128°; C6-C7-C8-C9 34°", "relative_energy_kcal_per_mol": 1.69}
{"conformer": "3", "shape": "H12-N1-C2-C3 -180°; N1-C2-C3-C4 71°; C6-C7-C8-C9 35°", "relative_energy_kcal_per_mol": 3.06}
{"conformer": "4", "shape": "H12-N1-C2-C3 57°; N1-C2-C3-C4 179°; C6-C7-C8-C9 -65°", "relative_energy_kcal_per_mol": 4.39}